**Reaction enthalpies from bond strengths, computed (isolated molecules, 298.15 K, bond dissociation enthalpies in kJ/mol, from a machine-learned potential, ±1.9 kJ/mol)**

NCC(O)C(O)C1CC1 + ammonia (N) -> NC(O)C(O)C1CC1 + methylamine (CN)
Broken: C-C in NCC(O)C(O)C1CC1 341.8, N-H in ammonia (N) 448.6
Formed: C-N in NC(O)C(O)C1CC1 370.4, C-H in methylamine (CN) 387.8
ΔH = 790.4 - 758.2 = 32.2 kJ/mol

NC(=O)C=S + methane (C) -> acetamide (CC(N)=O) + C=S
Broken: C-C in NC(=O)C=S 339.0, C-H in methane (C) 438.0
Formed: C-C in acetamide (CC(N)=O) 366.9, C-H in C=S 384.8
ΔH = 777.0 - 751.7 = 25.3 kJ/mol